Electron affinities of radicals (computed, isolated molecules, 298.15 K, machine-learned potential, ±0.02 eV):

{"radical": "CC([NH])C(F)F", "anion": "CC([NH-])C(F)F", "electron_affinity_ev": 1.343}
{"radical": "Cc1ccc(CC[CH]C=O)cc1", "anion": "Cc1ccc(CC[CH-]C=O)cc1", "electron_affinity_ev": 1.915}
{"radical": "[CH2]C(=O)Nc1ccc(N(C)C)cn1", "anion": "[CH2-]C(=O)Nc1ccc(N(C)C)cn1", "electron_affinity_ev": 1.929}
{"radical": "CCC1[CH]C(=O)N(C(N)=O)C1", "anion": "CCC1[CH-]C(=O)N(C(N)=O)C1", "electron_affinity_ev": 2.169}
{"radical": "C=Cc1nc(C[O])co1", "anion": "C=Cc1nc(C[O-])co1", "electron_affinity_ev": 2.200}
{"radical": "[CH2]C(=O)Nc1nc(C(C)(C)C)c[nH]1", "anion": "[CH2-]C(=O)Nc1nc(C(C)(C)C)c[nH]1", "electron_affinity_ev": 2.227}
{"radical": "[CH2]C(=O)Oc1cccc(C=CCCl)c1", "anion": "[CH2-]C(=O)Oc1cccc(C=CCCl)c1", "electron_affinity_ev": 2.320}
{"radical": "CC(=O)[N]c1ccc(N(C)C)cn1", "anion": "CC(=O)[N-]c1ccc(N(C)C)cn1", "electron_affinity_ev": 2.476}
{"radical": "CC(=O)NC1=NC(C(C)(C)C)=C[N]1", "anion": "CC(=O)Nc1nc(C(C)(C)C)c[n-]1", "electron_affinity_ev": 2.601}
{"radical": "CC(=O)[N]c1nc(C(C)(C)C)c[nH]1", "anion": "CC(=O)[N-]c1nc(C(C)(C)C)c[nH]1", "electron_affinity_ev": 2.737}
{"radical": "CCC1CC(=O)N(C([NH])=O)C1", "anion": "CCC1CC(=O)N(C([NH-])=O)C1", "electron_affinity_ev": 2.983}
{"radical": "[CH2]S(=O)(=O)c1ccc(C#N)nn1", "anion": "[CH2-]S(=O)(=O)c1ccc(C#N)nn1", "electron_affinity_ev": 3.050}